Calculated positions (Å) and forces (eV/Å, ±0.009), a distorted molecule. Atoms in the order of the SMILES, hydrogens last

**C=C(C)/C=N/C(=O)CCC(C)=O**

Energy above the relaxed shape: 0.207 eV

C1: at (0.716, -1.407, 3.554); force (-0.964, -1.083, -0.566)
C2: at (1.190, -0.470, 2.758); force (1.122, 1.396, -0.456)
C3: at (2.071, 0.656, 3.254); force (-0.510, 0.109, -0.175)
C4: at (0.887, -0.513, 1.327); force (-0.212, 0.237, 0.417)
N5: at (1.266, 0.395, 0.517); force (0.241, -0.109, 0.401)
C6: at (0.931, 0.232, -0.833); force (-0.703, 2.290, 1.716)
O7: at (1.348, -0.643, -1.496); force (0.959, -2.305, -1.827)
C8: at (0.114, 1.376, -1.357); force (-1.304, 0.001, -0.575)
C9: at (-0.800, 0.897, -2.488); force (0.991, -1.732, 0.451)
C10: at (-1.760, -0.195, -2.011); force (0.241, 0.317, 0.788)
C11: at (-2.662, -0.836, -3.009); force (0.823, -0.351, -0.258)
O12: at (-1.774, -0.532, -0.841); force (0.084, 0.069, -0.183)
H13: at (0.082, -2.196, 3.158); force (0.102, 0.080, 0.019)
H14: at (0.898, -1.431, 4.590); force (0.277, 0.075, 1.077)
H15: at (3.048, 0.626, 2.792); force (0.227, -0.125, -0.213)
H16: at (1.643, 1.633, 2.972); force (0.097, -0.398, 0.257)
H17: at (2.208, 0.584, 4.331); force (-0.116, 0.117, -0.010)
H18: at (0.248, -1.325, 1.019); force (-0.176, -0.386, -0.323)
H19: at (-0.512, 1.801, -0.570); force (0.320, -0.010, 0.087)
H20: at (0.762, 2.149, -1.749); force (0.292, 0.171, 0.094)
H21: at (-1.352, 1.681, -2.919); force (-0.692, 1.069, -0.580)
H22: at (-0.179, 0.437, -3.275); force (-0.237, 0.210, 0.096)
H23: at (-3.352, -1.505, -2.533); force (-0.154, -0.341, 0.260)
H24: at (-3.207, -0.089, -3.538); force (-0.366, 0.577, -0.587)
H25: at (-2.022, -1.379, -3.721); force (-0.342, 0.119, 0.089)